**Heats of reaction, calculated (isolated molecules, 298.15 K, ±2 to 4 kJ/mol)**

reaction,type,heat of reaction (kJ/mol)
NC(=O)C=CCBr + ClCl → NC(=O)C=CC(Cl)Br + Cl,chlorination of a saturated carbon,-106.0
NC(=O)C=CCBr + Br → NC(=O)CC(Br)CBr,addition of hydrogen bromide to the C=C bond,-71.5
NC(=O)C=CCBr + Cl → NC(=O)C=CCCl + Br,exchange of bromine for chlorine,8.2
NC(=O)C=CCBr + Br → NC(=O)C(Br)CCBr,addition of hydrogen bromide to the C=C bond,-66.4
NC(=O)C=CCBr + O → NC(=O)C(O)CCBr,addition of water to the C=C bond,-51.6
NC(=O)C=CCBr + C → CBr + CC=CC(N)=O,exchange of groups with methane,9.3
NC(=O)C=CCBr + BrBr → NC(=O)C(Br)C(Br)CBr,addition of bromine to the C=C bond,-107.8
NC(=O)C=CCBr + Cl → NC(=O)C(Cl)CCBr,addition of hydrogen chloride to the C=C bond,-60.4
Brc1cc2cccc(Cc3ccccc3)c2[nH]1 + ClCl → ClC(c1ccccc1)c1cccc2cc(Br)[nH]c12 + Cl,chlorination of a saturated carbon,-116.8
Brc1cc2cccc(Cc3ccccc3)c2[nH]1 + Cl → Clc1cc2cccc(Cc3ccccc3)c2[nH]1 + Br,exchange of bromine for chlorine,4.6
Brc1cc2cccc(Cc3ccccc3)c2[nH]1 + ClCl → Clc1ccc(Cc2ccccc2)c2[nH]c(Br)cc12 + Cl,chlorination of the aromatic ring,-125.8
Brc1cc2cccc(Cc3ccccc3)c2[nH]1 + ClCl → Clc1cc(Cc2ccccc2)c2[nH]c(Br)cc2c1 + Cl,chlorination of the aromatic ring,-123.1
Brc1cc2cccc(Cc3ccccc3)c2[nH]1 + O[N+](=O)[O-] → O=[N+]([O-])c1cccc(Cc2cccc3cc(Br)[nH]c23)c1 + O,nitration of the aromatic ring with nitric acid,-125.8
Brc1cc2cccc(Cc3ccccc3)c2[nH]1 + O[N+](=O)[O-] → O=[N+]([O-])c1ccc2cc(Br)[nH]c2c1Cc1ccccc1 + O,nitration of the aromatic ring with nitric acid,-119.0